**Computed conformers (gas phase, atoms numbered as in the SMILES, hydrogens last, machine-learned potential, ±0.4 kJ/mol)**

O=CCOC(=O)c1cccc([N+](=O)[O-])c1

conformer: shape | relative energy (kJ/mol)
- 1: O1-C2-C3-O4 0°; C2-C3-O4-C5 74°; C3-O4-C5-O6 7°; O4-C5-C7-C8 -177°; C10-C11-N12-O13 178° | 0.0
- 2: O1-C2-C3-O4 2°; C2-C3-O4-C5 74°; C3-O4-C5-O6 6°; O4-C5-C7-C8 3°; C10-C11-N12-O13 -179° | 1.6
- 3: O1-C2-C3-O4 -176°; C2-C3-O4-C5 69°; C3-O4-C5-O6 -1°; O4-C5-C7-C8 -180°; C10-C11-N12-O13 1° | 1.8
- 4: O1-C2-C3-O4 0°; C2-C3-O4-C5 -179°; C3-O4-C5-O6 0°; O4-C5-C7-C8 -1°; C10-C11-N12-O13 -1° | 6.2

CC(=O)OCOCP(C)C

- 1: C1-C2-O4-C5 -175°; C2-O4-C5-O6 81°; O4-C5-O6-C7 69°; C5-O6-C7-P8 -171°; O6-C7-P8-C9 -49° | 0.0
- 2: C1-C2-O4-C5 179°; C2-O4-C5-O6 -178°; O4-C5-O6-C7 -72°; C5-O6-C7-P8 -178°; O6-C7-P8-C9 -52° | 3.3
- 3: C1-C2-O4-C5 -180°; C2-O4-C5-O6 179°; O4-C5-O6-C7 -72°; C5-O6-C7-P8 180°; O6-C7-P8-C9 -52° | 3.3
- 4: C1-C2-O4-C5 179°; C2-O4-C5-O6 179°; O4-C5-O6-C7 71°; C5-O6-C7-P8 175°; O6-C7-P8-C9 51° | 3.3

C=CC1(C=C)[C@@H]([P@@](C)CNC)[C@H](C)CC[C@]1(C(C)=O)P(C)C

- 1: C1-C2-C3-C4 -11°; C2-C3-C4-C5 125°; C3-C6-P7-C8 110°; C6-P7-C9-N10 77°; P7-C9-N10-C11 177°; C2 on C3 equatorial; C4 on C3 axial; P7 on C6 equatorial; C13 on C12 equatorial; C17 on C16 equatorial; P20 on C16 axial | 0.0
- 2: C1-C2-C3-C4 -15°; C2-C3-C4-C5 -36°; C3-C6-P7-C8 110°; C6-P7-C9-N10 77°; P7-C9-N10-C11 177°; C2 on C3 equatorial; C4 on C3 axial; P7 on C6 equatorial; C13 on C12 equatorial; C17 on C16 equatorial; P20 on C16 axial | 2.5
- 3: C1-C2-C3-C4 122°; C2-C3-C4-C5 -24°; C3-C6-P7-C8 -136°; C6-P7-C9-N10 -176°; P7-C9-N10-C11 -178°; C2 on C3 axial; C4 on C3 equatorial; P7 on C6 equatorial; C13 on C12 equatorial; C17 on C16 equatorial; P20 on C16 axial | 19.3
- 4: C1-C2-C3-C4 116°; C2-C3-C4-C5 -35°; C3-C6-P7-C8 140°; C6-P7-C9-N10 179°; P7-C9-N10-C11 -177° | 31.9